Calculated tautomeric equilibria (isolated molecules, 298.15 K, ±3 kJ/mol)

tautomer A: tautomer B, ΔH (A to B) (kJ/mol), ΔG (A to B) (kJ/mol)
- COC(=O)c1cc(N)cc(C(C)=O)c1: C=C(O)c1cc(N)cc(C(=O)OC)c1, 53, 55
- COC(=O)c1cc(NC(C)=O)cc(C(N)=O)c1: C=C(O)Nc1cc(C(N)=O)cc(C(=O)OC)c1, 105, 107
- COC(=O)c1cc(NC(C)=O)cc(C(N)=O)c1: COC(=O)c1cc(N=C(C)O)cc(C(N)=O)c1, 42, 44
- COC(=O)c1cc(NC(C)=O)cc(C(N)=O)c1: C=C(O)Nc1cc(C(=N)O)cc(C(=O)OC)c1, 152, 156
- COC(=O)c1cc(NC(C)=O)cc(C(N)=O)c1: COC(=O)c1cc(N=C(C)O)cc(C(=N)O)c1, 92, 96